## Bond dissociation enthalpies (calculated, gas phase, 298.15 K, some bonds left out, ±0.5 kcal/mol)

### Nc1cc(Cl)no1

bond	radicals formed	bond dissociation enthalpy (kcal/mol)
C-H	Nc1[c]c(Cl)no1 + hydrogen atom, [H]	123.1
C-N	amino radical, [NH2] + Clc1c[c]on1	113.4
C-Cl	Nc1c[c]no1 + chlorine atom, [Cl]	97.7
N-H	[NH]c1cc(Cl)no1 + hydrogen atom, [H]	88.1

### Nc1cc(F)on1

bond	radicals formed	bond dissociation enthalpy (kcal/mol)
C-F	Nc1c[c]on1 + fluorine atom, [F]	129.4
C-H	Nc1[c]c(F)on1 + hydrogen atom, [H]	122.7
C-N	amino radical, [NH2] + Fc1c[c]no1	110.5
N-H	[NH]c1cc(F)on1 + hydrogen atom, [H]	95.3

### Nc1cc(O)on1

bond	radicals formed	bond dissociation enthalpy (kcal/mol)
C-H	Nc1[c]c(O)on1 + hydrogen atom, [H]	122.6
C-O	Nc1c[c]on1 + hydroxyl radical, [OH]	118.7
C-N	amino radical, [NH2] + Oc1c[c]no1	109.9
N-H	[NH]c1cc(O)on1 + hydrogen atom, [H]	95.9
O-H	Nc1cc([O])on1 + hydrogen atom, [H]	76.9

### Nc1cc(S)on1

bond	radicals formed	bond dissociation enthalpy (kcal/mol)
C-S	Nc1c[c]on1 + sulfanyl radical, [SH]	92.7
S-H	Nc1cc([S])on1 + hydrogen atom, [H]	78.1

### Nc1ccc(-c2cc(-c3ccccc3)no2)cc1

bond	radicals formed	bond dissociation enthalpy (kcal/mol)
C-C	Nc1cc[c]cc1 + [c]1cc(-c2ccccc2)no1	128.4
C-C	Nc1ccc(-c2c[c]no2)cc1 + phenyl radical, [c]1ccccc1	123.3
C-H	Nc1ccc(-c2[c]c(-c3ccccc3)no2)cc1 + hydrogen atom, [H]	120.3
C-H	Nc1[c]cc(-c2cc(-c3ccccc3)no2)cc1 + hydrogen atom, [H]	113.5
C-H	Nc1ccc(-c2cc(-c3cc[c]cc3)no2)cc1 + hydrogen atom, [H]	112.9
C-H	Nc1c[c]c(-c2cc(-c3ccccc3)no2)cc1 + hydrogen atom, [H]	112.7
C-H	Nc1ccc(-c2cc(-c3c[c]ccc3)no2)cc1 + hydrogen atom, [H]	112.7
C-H	Nc1ccc(-c2cc(-c3[c]cccc3)no2)cc1 + hydrogen atom, [H]	112.4
C-N	amino radical, [NH2] + [c]1ccc(-c2cc(-c3ccccc3)no2)cc1	105.3
N-H	[NH]c1ccc(-c2cc(-c3ccccc3)no2)cc1 + hydrogen atom, [H]	90.1

### Nc1ccc(-c2cc(-c3cccs3)no2)cc1

bond	radicals formed	bond dissociation enthalpy (kcal/mol)
C-C	Nc1cc[c]cc1 + [c]1cc(-c2cccs2)no1	128.6
C-C	Nc1ccc(-c2c[c]no2)cc1 + [c]1cccs1	128.2
C-H	Nc1ccc(-c2[c]c(-c3cccs3)no2)cc1 + hydrogen atom, [H]	120.8
C-H	Nc1ccc(-c2cc(-c3cc[c]s3)no2)cc1 + hydrogen atom, [H]	117.6
C-H	Nc1ccc(-c2cc(-c3c[c]cs3)no2)cc1 + hydrogen atom, [H]	115.7
C-H	Nc1ccc(-c2cc(-c3[c]ccs3)no2)cc1 + hydrogen atom, [H]	115.4
C-H	Nc1[c]cc(-c2cc(-c3cccs3)no2)cc1 + hydrogen atom, [H]	113.5
C-H	Nc1c[c]c(-c2cc(-c3cccs3)no2)cc1 + hydrogen atom, [H]	112.7
C-N	amino radical, [NH2] + [c]1ccc(-c2cc(-c3cccs3)no2)cc1	105.3
N-H	[NH]c1ccc(-c2cc(-c3cccs3)no2)cc1 + hydrogen atom, [H]	90.2

### Nc1ccc(-c2cc(N)on2)cc1

bond	radicals formed	bond dissociation enthalpy (kcal/mol)
C-C	Nc1cc[c]cc1 + Nc1c[c]no1	124.0
C-H	Nc1ccc(-c2[c]c(N)on2)cc1 + hydrogen atom, [H]	121.0
C-H	Nc1[c]cc(-c2cc(N)on2)cc1 + hydrogen atom, [H]	113.2
C-H	Nc1c[c]c(-c2cc(N)on2)cc1 + hydrogen atom, [H]	112.3
C-N	Nc1ccc(-c2c[c]on2)cc1 + amino radical, [NH2]	112.1
C-N	amino radical, [NH2] + Nc1cc(-c2cc[c]cc2)no1	104.7
N-H	[NH]c1ccc(-c2cc(N)on2)cc1 + hydrogen atom, [H]	89.9
N-H	[NH]c1cc(-c2ccc(N)cc2)no1 + hydrogen atom, [H]	86.3

### Nc1ccc(-c2cc([N+](=O)[O-])no2)cc1

bond	radicals formed	bond dissociation enthalpy (kcal/mol)
C-C	Nc1cc[c]cc1 + O=[N+]([O-])c1c[c]on1	130.9
C-H	Nc1ccc(-c2[c]c([N+](=O)[O-])no2)cc1 + hydrogen atom, [H]	123.3
C-H	Nc1[c]cc(-c2cc([N+](=O)[O-])no2)cc1 + hydrogen atom, [H]	113.9
C-H	Nc1c[c]c(-c2cc([N+](=O)[O-])no2)cc1 + hydrogen atom, [H]	113.1
C-N	amino radical, [NH2] + O=[N+]([O-])c1cc(-c2cc[c]cc2)on1	106.2
N-H	[NH]c1ccc(-c2cc([N+](=O)[O-])no2)cc1 + hydrogen atom, [H]	91.7
C-N	Nc1ccc(-c2c[c]no2)cc1 + O=[N+][O-]	69.8